Reaction thermochemistry, computed (isolated molecules, 298.15 K, machine-learned potential, ±3 kJ/mol)

reaction,type,reaction enthalpy (kJ/mol),ΔG (kJ/mol),log10 K
CC1(C#N)NCCC1N + methane (C) ⇌ hydrogen cyanide (C#N) + CC1(C)NCCC1N,exchange of groups with methane,45.7,45.4,-8.0
CC1(C#N)NCCC1N + chlorine (ClCl) ⇌ CC1(C#N)NCC(Cl)C1N + hydrogen chloride (Cl),chlorination of a saturated carbon,-122.6,-121.0,21.2
CC1(C(=O)O)CCOC1 + methanol (CO) ⇌ COC(=O)C1(C)CCOC1 + water (O),esterification with methanol,-18.7,-14.8,2.6
CC1(C(=O)O)CCOC1 ⇌ CC1CCOC1 + carbon dioxide (O=C=O),loss of carbon dioxide,-23.2,-69.5,12.2
CC1(C(=O)O)CSCN1 + chlorine (ClCl) ⇌ O=C(O)C1(CCl)CSCN1 + hydrogen chloride (Cl),chlorination of a saturated carbon,-110.9,-108.6,19.0
CC1(C(=O)O)CSCN1 + methane (C) ⇌ CC1(C)CSCN1 + formic acid (O=CO),exchange of groups with methane,29.0,20.7,-3.6